# Enthalpies of homolysis, calculated (isolated molecules, 298.15 K, some bonds left out, from a machine-learned potential, ±0.5 kcal/mol)

## C=CCNC(=O)NC(C)C

| bond | radicals formed | enthalpy of homolysis (kcal/mol) |
| --- | --- | --- |
| C-H | [CH]=CCNC(=O)NC(C)C + [H] (hydrogen atom) | 111.2 |
| C-H | C=[C]CNC(=O)NC(C)C + [H] (hydrogen atom) | 109.1 |
| C-H | [CH2]C(C)NC(=O)NCC=C + [H] (hydrogen atom) | 102.6 |
| N-H | C=CCNC(=O)[N]C(C)C + [H] (hydrogen atom) | 101.9 |
| N-H | C=CC[N]C(=O)NC(C)C + [H] (hydrogen atom) | 101.6 |
| C-N | C=CCN[C]=O + CC(C)[NH] | 94.5 |
| C-H | C=CCNC(=O)N[C](C)C + [H] (hydrogen atom) | 94.1 |
| C-N | C=CC[NH] + CC(C)N[C]=O | 93.8 |
| C-C | [CH]=C (vinyl radical) + [CH2]NC(=O)NC(C)C | 93.7 |
| C-N | C=CCNC([NH])=O + C[CH]C (isopropyl radical) | 90.6 |
| C-C | C=CCNC(=O)N[CH]C + [CH3] (methyl radical) | 84.7 |
| C-H | C=C[CH]NC(=O)NC(C)C + [H] (hydrogen atom) | 78.9 |
| C-N | [CH2]C=C (allyl radical) + CC(C)NC([NH])=O | 75.2 |

## COCc1cccc(CCC(=O)O)c1

| bond | radicals formed | enthalpy of homolysis (kcal/mol) |
| --- | --- | --- |
| C-H | COCc1[c]ccc(CCC(=O)O)c1 + [H] (hydrogen atom) | 112.9 |
| C-H | COCc1[c]c(CCC(=O)O)ccc1 + [H] (hydrogen atom) | 112.5 |
| C-H | COCc1cc[c]c(CCC(=O)O)c1 + [H] (hydrogen atom) | 112.5 |
| C-H | COCc1c[c]cc(CCC(=O)O)c1 + [H] (hydrogen atom) | 112.5 |
| C-O | COCc1cccc(CC[C]=O)c1 + [OH] (hydroxyl radical) | 109.7 |
| O-H | COCc1cccc(CCC([O])=O)c1 + [H] (hydrogen atom) | 109.6 |
| C-C | COCc1c[c]ccc1 + [CH2]CC(=O)O | 103.1 |
| C-C | [CH2]OC + O=C(O)CCc1c[c]ccc1 | 99.1 |
| C-H | [CH2]OCc1cccc(CCC(=O)O)c1 + [H] (hydrogen atom) | 96.5 |
| C-H | COCc1cccc(C[CH]C(=O)O)c1 + [H] (hydrogen atom) | 94.2 |
| C-C | [CH2]Cc1cccc(COC)c1 + O=[C]O | 93.8 |
| C-H | COCc1cccc([CH]CC(=O)O)c1 + [H] (hydrogen atom) | 88.4 |
| C-H | CO[CH]c1cccc(CCC(=O)O)c1 + [H] (hydrogen atom) | 84.3 |
| C-O | [CH3] (methyl radical) + [O]Cc1cccc(CCC(=O)O)c1 | 83.6 |
| C-C | [CH2]c1cccc(COC)c1 + [CH2]C(=O)O | 74.3 |
| C-O | C[O] (methoxy radical) + [CH2]c1cccc(CCC(=O)O)c1 | 73.1 |

## NCC1CCN(F)C1

| bond | radicals formed | enthalpy of homolysis (kcal/mol) |
| --- | --- | --- |
| N-H | [NH]CC1CCN(F)C1 + [H] (hydrogen atom) | 99.0 |
| C-H | NCC1[CH]CN(F)C1 + [H] (hydrogen atom) | 98.0 |
| C-H | NC[C]1CCN(F)C1 + [H] (hydrogen atom) | 97.0 |
| C-H | N[CH]C1CCN(F)C1 + [H] (hydrogen atom) | 92.2 |
| C-N | [NH2] (amino radical) + [CH2]C1CCN(F)C1 | 86.0 |
| C-C | [CH2]N + FN1C[CH]CC1 | 80.4 |
| F-N | NCC1CC[N]C1 + [F] (fluorine atom) | 69.7 |

## C1=C(c2cccs2)CCC1

| bond | radicals formed | enthalpy of homolysis (kcal/mol) |
| --- | --- | --- |
| C-C | [C]1=CCCC1 + [c]1cccs1 | 127.1 |
| C-H | [c]1ccc(C2=CCCC2)s1 + [H] (hydrogen atom) | 117.4 |
| C-H | [c]1csc(C2=CCCC2)c1 + [H] (hydrogen atom) | 115.4 |
| C-H | [c]1ccsc1C1=CCCC1 + [H] (hydrogen atom) | 115.4 |
| C-H | [C]1=C(c2cccs2)CCC1 + [H] (hydrogen atom) | 114.1 |
| C-H | [CH]1CC=C(c2cccs2)C1 + [H] (hydrogen atom) | 96.8 |
| C-H | [CH]1CCC=C1c1cccs1 + [H] (hydrogen atom) | 86.4 |
| C-H | [CH]1C=C(c2cccs2)CC1 + [H] (hydrogen atom) | 78.5 |

## CS(=O)C=C=COC(F)(F)F

| bond | radicals formed | enthalpy of homolysis (kcal/mol) |
| --- | --- | --- |
| C-F | CS(=O)C=C=CO[C](F)F + [F] (fluorine atom) | 127.2 |
| C-H | [CH2]S(=O)C=C=COC(F)(F)F + [H] (hydrogen atom) | 102.3 |
| C-H | CS(=O)C=C=[C]OC(F)(F)F + [H] (hydrogen atom) | 99.0 |
| C-H | CS(=O)[C]=C=COC(F)(F)F + [H] (hydrogen atom) | 91.8 |
| C-O | [CH]=C=CS(C)=O + [O]C(F)(F)F | 82.7 |
| C-O | CS(=O)C=C=C[O] + F[C](F)F | 77.8 |
| C-S | [CH3] (methyl radical) + O=[S]C=C=COC(F)(F)F | 51.8 |
| C-S | C[S]=O + [CH]=C=COC(F)(F)F | 40.0 |

## O=C(O)CCC(O)F

| bond | radicals formed | enthalpy of homolysis (kcal/mol) |
| --- | --- | --- |
| C-F | O=C(O)CC[CH]O + [F] (fluorine atom) | 117.3 |
| O-H | [O]C(=O)CCC(O)F + [H] (hydrogen atom) | 111.5 |
| C-O | O=[C]CCC(O)F + [OH] (hydroxyl radical) | 111.1 |
| O-H | [O]C(F)CCC(=O)O + [H] (hydrogen atom) | 106.5 |
| C-O | O=C(O)CC[CH]F + [OH] (hydroxyl radical) | 106.0 |
| C-H | O=C(O)C[CH]C(O)F + [H] (hydrogen atom) | 100.3 |
| C-H | O=C(O)CC[C](O)F + [H] (hydrogen atom) | 98.5 |
| C-H | O=C(O)[CH]CC(O)F + [H] (hydrogen atom) | 94.7 |
| C-C | O=[C]O + [CH2]CC(O)F | 94.6 |
| C-C | [CH2]CC(=O)O + O[CH]F | 94.0 |
| C-C | [CH2]C(=O)O + [CH2]C(O)F | 89.8 |

## CCc1nc(-c2ccccc2)c[nH]1

| bond | radicals formed | enthalpy of homolysis (kcal/mol) |
| --- | --- | --- |
| C-C | CCc1n[c]c[nH]1 + [c]1ccccc1 (phenyl radical) | 124.7 |
| C-H | CCc1nc(-c2ccccc2)[c][nH]1 + [H] (hydrogen atom) | 119.6 |
| C-H | CCc1nc(-c2cc[c]cc2)c[nH]1 + [H] (hydrogen atom) | 112.8 |
| C-H | CCc1nc(-c2c[c]ccc2)c[nH]1 + [H] (hydrogen atom) | 112.3 |
| C-H | CCc1nc(-c2[c]cccc2)c[nH]1 + [H] (hydrogen atom) | 112.0 |
| C-C | [CH2]C (ethyl radical) + [c]1nc(-c2ccccc2)c[nH]1 | 108.8 |
| C-H | [CH2]Cc1nc(-c2ccccc2)c[nH]1 + [H] (hydrogen atom) | 101.2 |
| N-H | CCC1=NC(c2ccccc2)=C[N]1 + [H] (hydrogen atom) | 88.1 |
| C-H | C[CH]c1nc(-c2ccccc2)c[nH]1 + [H] (hydrogen atom) | 86.5 |
| C-C | [CH3] (methyl radical) + [CH2]c1nc(-c2ccccc2)c[nH]1 | 77.3 |

## Nc1ccc(CN(C=O)C[SiH3])cc1

| bond | radicals formed | enthalpy of homolysis (kcal/mol) |
| --- | --- | --- |
| C-H | Nc1[c]cc(CN(C=O)C[SiH3])cc1 + [H] (hydrogen atom) | 113.4 |
| C-H | Nc1c[c]c(CN(C=O)C[SiH3])cc1 + [H] (hydrogen atom) | 112.7 |
| C-N | [NH2] (amino radical) + O=CN(C[SiH3])Cc1cc[c]cc1 | 104.9 |
| C-C | Nc1cc[c]cc1 + [CH2]N(C=O)C[SiH3] | 97.6 |
| C-H | Nc1ccc(CN([C]=O)C[SiH3])cc1 + [H] (hydrogen atom) | 94.4 |
| Si-H | Nc1ccc(CN(C=O)C[SiH2])cc1 + [H] (hydrogen atom) | 92.6 |
| C-N | Nc1ccc(C[N]C[SiH3])cc1 + [CH]=O (formyl radical) | 92.3 |
| N-H | [NH]c1ccc(CN(C=O)C[SiH3])cc1 + [H] (hydrogen atom) | 91.6 |
| C-N | Nc1ccc(C[N]C=O)cc1 + [CH2][SiH3] | 89.2 |
| C-H | Nc1ccc(CN([CH][SiH3])C=O)cc1 + [H] (hydrogen atom) | 88.7 |
| C-H | Nc1ccc([CH]N(C=O)C[SiH3])cc1 + [H] (hydrogen atom) | 85.6 |
| C-Si | [CH2]N(C=O)Cc1ccc(N)cc1 + [SiH3] | 77.3 |
| C-N | [CH2]c1ccc(N)cc1 + O=C[N]C[SiH3] | 76.5 |